## Calculated acidities of C=CCC=CCCN (isolated molecules, 298.15 K, ±1.9 kJ/mol)

ion formed: atom | deprotonation enthalpy (kJ/mol)
- C=CCC=CCC[NH-]: N | 1642.1